Bonds broken and formed (computed, gas phase, 298.15 K, bond dissociation enthalpies in kJ/mol, from a machine-learned potential, ±2 kJ/mol)

CC#Cc1ccc(CCl)cc1 + BrBr → ClCBr + CC#Cc1ccc(Br)cc1; broken C-C in CC#Cc1ccc(CCl)cc1 422.6, Br-Br in BrBr 192.5; formed C-Br in ClCBr 270.5, C-Br in CC#Cc1ccc(Br)cc1 344.3; ΔH 615.1 - 614.8 = 0.3 kJ/mol